Calculated positions (Å) and forces (eV/Å, ±0.009), distorted molecules. Atoms in the order of the SMILES, hydrogens last

NC(=O)c1ccc(C(=O)OO)o1

Energy above the relaxed shape: 4.131 eV

atom x y z Fx Fy Fz
N1 1.799 -2.033 -1.369 4.899 -0.157 -3.276
C2 2.151 -0.659 -1.505 -4.537 -2.504 3.213
O3 2.946 -0.149 -2.177 3.363 1.028 -2.542
C4 1.205 0.212 -0.706 -1.777 2.938 0.045
C5 0.930 1.639 -0.715 3.282 -2.375 -1.835
C6 -0.244 1.919 0.025 3.134 -2.901 -1.670
C7 -0.640 0.723 0.425 -1.394 -4.402 1.893
C8 -1.855 0.445 1.352 17.574 -19.079 -10.729
O9 -2.561 1.080 1.718 -17.804 18.004 9.944
O10 -2.088 -1.023 1.490 1.674 0.238 -0.702
O11 -3.278 -1.311 2.282 0.563 3.045 0.098
O12 0.209 -0.401 -0.014 -1.884 2.904 1.076
H13 1.103 -2.306 -0.738 -0.781 -0.503 0.890
H14 2.545 -2.785 -1.829 -2.996 2.764 1.860
H15 1.652 2.277 -1.284 -1.116 -0.294 0.821
H16 -0.510 2.828 0.330 -1.600 3.268 0.951
H17 -3.417 -0.338 2.554 -0.599 -1.974 -0.039

Bond to hydrogen, length, relaxed length, force on H away from its neighbour:
N1–H13 0.978 1.003 1.270
N1–H14 1.155 1.002 -4.476
C5–H15 1.119 1.074 -1.305
C6–H16 0.995 1.076 3.705
O11–H17 1.020 0.980 -1.812

[SiH3]/C=C/c1ccncc1

Energy above the relaxed shape: 0.321 eV

atom x y z Fx Fy Fz
Si1 -1.104 -0.249 3.419 1.381 -1.352 -1.089
C2 -0.182 0.179 1.802 -1.536 -0.880 -0.789
C3 -0.519 -0.386 0.592 -0.115 0.212 2.227
C4 0.057 -0.079 -0.702 1.015 1.021 2.502
C5 1.024 0.899 -0.855 0.346 0.844 -0.653
C6 1.532 1.096 -2.137 1.773 1.742 0.831
N7 1.225 0.407 -3.217 -0.956 -0.526 -0.162
C8 0.283 -0.520 -3.004 0.340 -0.524 -1.064
C9 -0.262 -0.817 -1.767 -0.981 -1.128 -2.313
H10 -0.065 -0.728 4.394 -0.417 0.193 -0.155
H11 -2.041 -1.375 3.118 0.168 0.302 0.083
H12 -1.812 0.858 3.962 -0.489 0.862 0.365
H13 0.539 0.967 1.802 0.479 0.367 0.064
H14 -1.271 -1.176 0.601 0.065 0.125 -0.072
H15 1.361 1.552 -0.047 -0.175 -0.335 -0.272
H16 2.302 1.892 -2.293 -0.709 -0.727 0.220
H17 -0.009 -1.080 -3.892 -0.004 0.015 0.285
H18 -0.990 -1.604 -1.690 -0.185 -0.210 -0.009

Bond to hydrogen, length, relaxed length, force on H away from its neighbour:
Si1–H10 1.503 1.476 -0.450
Si1–H11 1.495 1.475 -0.349
Si1–H12 1.422 1.476 1.054
C2–H13 1.068 1.085 0.594
C3–H14 1.091 1.086 -0.136
C5–H15 1.092 1.081 -0.456
C6–H16 1.118 1.083 -1.036
C8–H17 1.090 1.082 -0.239
C9–H18 1.075 1.082 0.278